## Conformers, computed (gas phase, atoms numbered as in the SMILES, hydrogens last, machine-learned potential, ±0.4 kJ/mol)

### C1CC[C@@H]2NCO[C@H]3CCCN[C@]23CC1

conformer: shape; relative energy (kJ/mol)
1: differs in other angles; 0.00
2: differs in other angles; 16.59
3: differs in other angles; 18.43
4: differs in other angles; 26.00

### CC(=O)N1CC[C@@H](Cl)C1

1: C1-C2-N4-C5 1°; 0.00
2: C1-C2-N4-C5 -178°; 3.60
3: C1-C2-N4-C5 -1°; 4.71

### CC[C@@](N)(C#N)B(O)O

conformer: shape | relative energy (kJ/mol)
1: C1-C2-C3-N4 -178°; C2-C3-N4-H15 49°; C2-C3-B7-O8 93°; C3-B7-O8-H17 4°; C3-B7-O9-H18 179°; hydrogen bond O8-H···N4 2.15 Å | 0.00
2: C1-C2-C3-N4 -61°; C2-C3-N4-H15 -69°; C2-C3-B7-O8 72°; C3-B7-O8-H17 179°; C3-B7-O9-H18 -5° | 7.39
3: C1-C2-C3-N4 -180°; C2-C3-N4-H15 -69°; C2-C3-B7-O8 -120°; C3-B7-O8-H17 2°; C3-B7-O9-H18 179° | 9.00
4: C1-C2-C3-N4 -62°; C2-C3-N4-H15 169°; C2-C3-B7-O8 -109°; C3-B7-O8-H17 -2°; C3-B7-O9-H18 -180° | 11.10